Distorted molecules, calculated positions (Å), displacements from the relaxed shape (Å), forces (kcal/mol/Å, ±0.2) and work on the way back, half of force times distance (kcal/mol). Atoms in the order of the SMILES, hydrogens last

# CS/C(O)=C/C(=O)Cc1ccccc1

atom  x (Å)   y (Å)   z (Å)   dx (Å)  dy (Å)  dz (Å)  Fx (kcal/mol/Å)  Fy (kcal/mol/Å)  Fz (kcal/mol/Å)  work (kcal/mol)
C1    0.690   0.645   -4.943  0.000   0.000   0.000   -0.2             0.6              -1.1             0.0
S2    0.545   1.588   -3.416  0.000   0.000   0.000   0.3              -1.8             -3.0             0.0
C3    1.011   0.388   -2.246  0.000   0.000   0.000   -5.5             26.3             29.0             0.0
O4    1.334   -0.799  -2.711  0.000   0.000   0.000   -0.9             5.3              8.9              0.0
C5    1.013   0.762   -0.880  -0.022  0.079   0.028   41.3             -147.1           -58.5            7.1
C6    1.417   -0.335  0.019   0.000   0.000   0.000   -9.1             28.6             -2.6             0.0
O7    1.739   -1.484  -0.349  0.000   0.000   0.000   -3.5             10.6             -4.4             0.0
C8    1.378   -0.018  1.497   0.000   0.000   0.000   1.6              -2.9             1.6              0.0
C9    -0.040  -0.122  2.003   0.000   0.000   0.000   -0.6             0.1              0.4              0.0
C10   -0.734  1.006   2.433   0.000   0.000   0.000   0.3              -0.9             -0.5             0.0
C11   -2.052  0.904   2.867   0.000   0.000   0.000   -0.4             1.2              0.6              0.0
C12   -2.689  -0.330  2.875   0.000   0.000   0.000   0.1              -0.9             -0.3             0.0
C13   -2.003  -1.463  2.445   0.000   0.000   0.000   0.3              0.6              0.0              0.0
C14   -0.687  -1.359  2.012   0.000   0.000   0.000   -0.3             0.6              0.0              0.0
H15   1.712   0.313   -5.092  0.000   0.000   0.000   -0.3             0.2              0.1              0.0
H16   0.403   1.331   -5.736  0.000   0.000   0.000   0.1              -0.4             -0.1             0.0
H17   0.018   -0.207  -4.930  0.000   0.000   0.000   0.1              0.2              -0.1             0.0
H18   1.566   -1.338  -1.882  0.000   0.000   0.000   0.2              -0.3             0.9              0.0
H19   0.750   1.664   -0.563  0.000   0.000   0.000   -23.5            80.8             28.2             0.0
H20   2.023   -0.734  2.004   0.000   0.000   0.000   -0.2             0.2              0.8              0.0
H21   1.759   0.988   1.667   0.000   0.000   0.000   -0.1             -0.3             -0.1             0.0
H22   -0.240  1.969   2.430   0.000   0.000   0.000   0.1              0.2              0.0              0.0
H23   -2.578  1.788   3.201   0.000   0.000   0.000   0.3              -0.5             -0.2             0.0
H24   -3.712  -0.412  3.212   0.000   0.000   0.000   -0.2             0.1              0.1              0.0
H25   -2.493  -2.426  2.447   0.000   0.000   0.000   -0.1             -0.2             0.1              0.0
H26   -0.156  -2.237  1.668   0.000   0.000   0.000   0.2              -0.3             -0.1             0.0

Sum of the work: 7.1 kcal/mol. Energy above the relaxed shape: 6.8 kcal/mol

# NC[C@@H]1N[C@H]1c1ccc([N+](=O)[O-])cc1

atom  x (Å)   y (Å)   z (Å)   dx (Å)  dy (Å)  dz (Å)  Fx (kcal/mol/Å)  Fy (kcal/mol/Å)  Fz (kcal/mol/Å)  work (kcal/mol)
N1    2.834   1.764   2.198   0.039   -0.033  0.055   28.5             50.9             -27.2            1.0
C2    1.705   2.452   1.568   0.135   -0.024  -0.160  -141.9           -144.6           249.4            27.8
C3    0.341   1.403   1.206   -0.142  -0.082  -0.175  163.1            140.4            100.1            26.1
N4    0.319   0.278   2.053   0.016   -0.024  -0.159  -101.3           17.9             372.6            30.6
C5    0.658   0.155   0.909   -0.146  0.014   0.073   238.8            -150.5           -323.9           30.3
C6    -0.127  -0.501  -0.083  -0.032  0.016   0.056   96.4             -74.3            -124.6           5.6
C7    -1.370  -0.757  0.074   0.080   -0.063  -0.076  -96.3            33.8             88.0             8.3
C8    -2.141  -1.312  -0.870  0.158   -0.035  -0.091  -208.1           18.1             200.8            25.9
C9    -1.694  -1.784  -1.900  0.081   -0.104  0.098   -2.7             -71.4            -227.1           7.5
N10   -2.639  -2.258  -2.899  0.028   0.038   0.086   96.6             -79.7            -126.8           5.6
O11   -2.150  -2.748  -4.030  0.034   -0.119  0.028   4.8              42.1             66.5             1.5
O12   -3.774  -2.379  -2.751  0.067   0.062   -0.074  -117.6           13.8             52.7             5.5
C13   -0.489  -1.530  -2.400  -0.056  -0.003  -0.088  55.8             39.3             160.3            8.7
C14   0.324   -1.014  -1.403  -0.079  -0.071  -0.033  94.4             64.5             9.0              6.2
H15   3.493   1.733   1.419   0.103   0.127   0.070   3.5              -22.8            -1.2             1.3
H16   3.394   2.489   2.737   0.067   0.112   -0.038  -32.2            -25.3            -3.8             2.4
H17   1.047   3.117   2.563   -0.170  0.038   -0.004  47.8             -41.1            -62.1            4.7
H18   1.720   3.100   0.924   0.007   -0.056  0.041   32.0             153.2            -168.1           7.6
H19   -0.360  2.042   0.991   0.087   0.110   -0.058  -104.2           54.4             -25.1            0.8
H20   1.023   0.161   2.900   -0.086  -0.082  0.071   -41.7            17.5             -60.4            1.1
H21   1.872   0.037   0.812   0.015   0.133   0.077   -56.3            -3.5             -18.6            1.4
H22   -1.793  -0.363  0.982   0.028   0.025   -0.136  -13.2            -5.8             7.6              0.8
H23   -3.298  -1.560  -0.627  0.049   -0.134  -0.053  64.4             20.5             -13.6            -0.6
H24   -0.167  -1.640  -3.291  -0.100  0.223   -0.022  44.0             -27.9            -135.2           3.8
H25   1.442   -0.715  -1.673  -0.012  0.104   -0.078  -54.3            -19.3            10.6             1.1

Sum of the work: 215.0 kcal/mol. Energy above the relaxed shape: 208.2 kcal/mol